Computed heats of reaction (isolated molecules, 298.15 K, machine-learned potential, ±0.5 kcal/mol):

| reaction | type | heat of reaction (kcal/mol) | Gibbs energy of reaction (kcal/mol) |
| --- | --- | --- | --- |
| O=C=C(F)CCCl + C (methane) -> CCC(F)=C=O + CCl (chloromethane) | exchange of groups with methane | 3.7 | 2.3 |
| O=C=C(F)CCCl -> C=CC(F)=C=O + Cl (hydrogen chloride) | loss of hydrogen chloride | 11.0 | 0.8 |
| O=C=C(F)CCCl + ClCl (chlorine) -> O=C=C(F)C(Cl)CCl + Cl (hydrogen chloride) | chlorination of a saturated carbon | -27.6 | -27.0 |
| O=C=C(F)CCCl + O (water) -> O=C=C(F)CCO + Cl (hydrogen chloride) | exchange of chlorine for hydroxyl | 5.0 | 5.5 |
| O=C=C(F)CCCl + C (methane) -> CCCCl + O=C=CF | exchange of groups with methane | 6.1 | 4.2 |
| O=C=C(F)CCCl + ClCl (chlorine) -> O=C=C(F)CC(Cl)Cl + Cl (hydrogen chloride) | chlorination of a saturated carbon | -26.7 | -26.1 |